## Calculated geometry and vibrations (isolated molecules, Å, at the energy minimum)

### O=C(O)[C@H]1O[C@@H]2Cc3ccccc3[C@H]2[C@H]1F, C12H11FO3

27
O=C(O)[C@H]1O[C@@H]2Cc3ccccc3[C@H]2[C@H]1F C12H11FO3
C -0.369 -3.745 0.727
C -1.406 3.208 -0.764
C -0.188 -0.108 0.760
H -2.458 1.762 0.440
C -0.208 3.543 -1.387
O -1.293 -4.338 1.204
C -1.525 2.022 -0.040
H -0.136 4.465 -1.945
H 2.440 0.625 0.502
H 1.083 -3.567 -0.417
H 1.823 2.958 -1.805
H 0.292 0.112 1.723
O 1.253 -1.910 0.580
H 2.487 0.284 -1.241
C 1.832 0.422 -0.384
C -0.428 1.183 0.037
H 0.250 -2.462 2.301
C 0.876 -0.727 -0.122
F -1.780 -1.624 -0.142
O 0.382 -4.222 -0.268
C 0.898 2.696 -1.308
H 0.413 -1.009 -1.075
C -1.061 -1.314 0.999
C 0.787 1.514 -0.594
C 0.049 -2.371 1.234
H -2.254 3.873 -0.844
H -1.759 -1.268 1.830

Vibrational wavenumbers, cm⁻¹: 47, 74, 100, 119, 143, 193, 241, 270, 305, 312, 399, 442, 451, 492, 518, 542, 579, 614, 666, 672, 716, 730, 755, 765, 792, 818, 845, 865, 891, 919, 959, 973, 986, 1003, 1029, 1043, 1050, 1089, 1106, 1145, 1157, 1168, 1176, 1203, 1229, 1236, 1243, 1251, 1275, 1296, 1325, 1331, 1344, 1372, 1388, 1406, 1410, 1436, 1495, 1496, 1506, 1625, 1664, 1855, 2987, 3018, 3042, 3089, 3121, 3133, 3180, 3187, 3197, 3208, 3668
Zero-point energy: 559 kJ/mol
Entropy at 298.15 K (vibrations below 60 cm^-1 counted as 60): 460.1 J/(mol K)
Rotational constants (GHz): 1.438, 0.322, 0.283

### CS(=O)(=O)[C@H]1N[C@@H](S)Cc2ccccc21, C10H13NO2S2

28
CS(=O)(=O)[C@H]1N[C@@H](S)Cc2ccccc21 C10H13NO2S2
C -1.607 0.428 2.828
H 1.893 -1.274 0.047
H -0.124 -2.335 1.552
H 2.023 -0.000 -1.939
H -2.262 0.738 3.630
C 0.080 -0.356 0.746
N 1.289 0.282 -1.302
H -0.387 2.297 -0.804
H 0.518 2.959 0.556
O 0.098 -3.279 -0.564
H -1.635 -2.246 -2.615
C 0.321 2.048 -0.010
H 2.383 1.453 0.106
H -1.351 2.414 2.064
H -1.078 -0.554 -2.427
C -1.101 1.368 1.943
C -0.255 0.993 0.898
C -1.248 -0.909 2.690
S 0.315 -2.127 -1.392
H -1.619 -1.648 3.386
H 1.219 2.716 -2.653
C 1.596 1.547 -0.656
C 0.997 -0.792 -0.373
C -0.403 -1.297 1.662
O 1.184 -2.232 -2.530
H -1.896 -1.394 -1.062
S 2.294 2.702 -1.854
C -1.245 -1.502 -1.925

Vibrational wavenumbers, cm⁻¹: 44, 61, 87, 117, 157, 178, 190, 216, 254, 266, 279, 298, 321, 352, 389, 434, 456, 486, 510, 527, 537, 600, 632, 697, 728, 755, 769, 780, 844, 864, 872, 898, 945, 961, 974, 979, 987, 1009, 1056, 1063, 1102, 1140, 1159, 1172, 1181, 1210, 1217, 1234, 1266, 1269, 1303, 1324, 1334, 1343, 1357, 1368, 1383, 1452, 1467, 1470, 1476, 1489, 1533, 1627, 1653, 2694, 2965, 2970, 3037, 3064, 3099, 3171, 3173, 3183, 3191, 3205, 3217, 3542
Zero-point energy: 578 kJ/mol
Entropy at 298.15 K (vibrations below 60 cm^-1 counted as 60): 494.2 J/(mol K)
Rotational constants (GHz): 0.549, 0.488, 0.285

### CN(C)[C@H]1CO[C@@H](S(C)(=O)=O)C1, C7H15NO3S

27
CN(C)[C@H]1CO[C@@H](S(C)(=O)=O)C1 C7H15NO3S
O -1.209 -0.320 -1.262
H 0.799 2.827 1.993
H 0.861 -0.184 -1.468
O 0.514 -2.682 -0.514
H -2.922 -3.213 -0.965
H 1.943 2.116 -1.446
C -1.888 -3.294 -1.289
N 1.421 1.465 0.478
H 1.172 1.177 2.540
C -0.007 0.453 -1.280
H 0.437 -0.734 1.265
H -1.600 -4.338 -1.387
C -1.338 -0.890 0.018
C 1.463 1.961 1.844
H 2.481 2.264 2.082
H 1.250 3.390 -0.419
C 1.895 2.497 -0.429
C 0.080 1.045 0.122
S -0.839 -2.622 -0.039
C -0.420 -0.125 0.978
O -1.185 -3.206 1.226
H -0.631 1.886 0.195
H -0.121 1.186 -2.073
H 2.898 2.798 -0.135
H -1.715 -2.753 -2.214
H -0.952 0.183 1.873
H -2.389 -0.887 0.306

Vibrational wavenumbers, cm⁻¹: 41, 57, 77, 148, 184, 195, 204, 232, 242, 267, 277, 322, 337, 376, 396, 454, 489, 513, 535, 572, 694, 740, 791, 873, 922, 940, 961, 972, 983, 1024, 1069, 1085, 1097, 1098, 1126, 1146, 1183, 1188, 1220, 1255, 1260, 1292, 1313, 1318, 1324, 1346, 1353, 1362, 1373, 1416, 1444, 1458, 1467, 1475, 1494, 1499, 1502, 1511, 1518, 1524, 2916, 2938, 2944, 3049, 3065, 3070, 3085, 3088, 3089, 3131, 3136, 3140, 3146, 3170, 3185
Zero-point energy: 602 kJ/mol
Entropy at 298.15 K (vibrations below 60 cm^-1 counted as 60): 468.7 J/(mol K)
Rotational constants (GHz): 1.828, 0.473, 0.435

### CN(CCO[C@H]1CN[C@H]1N(C)C)c1cccnn1, C12H21N5O

39
CN(CCO[C@H]1CN[C@H]1N(C)C)c1cccnn1 C12H21N5O
H 1.548 4.642 -0.788
H -0.009 -6.239 -0.724
N 1.976 -3.059 0.038
N 0.293 3.231 0.116
H -1.602 3.787 0.909
N 0.229 -2.129 1.218
H -1.094 -4.392 0.548
H 0.646 -0.367 2.203
H -1.366 -1.185 2.129
C -1.996 1.683 -1.433
H 2.055 -1.185 1.511
H -1.815 -2.060 0.670
H -2.505 1.260 -2.297
N 2.540 -4.055 -0.640
C 1.017 -0.914 1.337
C 0.713 -3.172 0.483
H -1.514 3.376 -2.566
C -0.130 2.684 -1.144
H 1.578 0.855 0.261
N -1.502 3.079 -1.600
H 1.132 4.973 0.897
O -0.407 0.376 -0.058
C -0.072 -4.317 0.214
H -0.064 5.273 -0.377
C -0.726 3.176 1.159
H -2.636 1.593 -0.555
C 0.745 4.605 -0.052
C -0.572 1.192 -1.179
C 1.852 -5.159 -0.892
H -0.142 0.706 -2.062
H 0.647 2.922 -1.870
H -1.455 -2.948 2.169
C 0.526 -5.331 -0.486
H 1.291 -0.572 -0.768
H -0.291 3.553 2.084
H 2.382 -5.919 -1.446
H -1.039 2.149 1.317
C -1.177 -2.088 1.557
C 0.947 -0.026 0.116

Vibrational wavenumbers, cm⁻¹: 17, 21, 47, 51, 74, 95, 111, 128, 164, 176, 205, 224, 243, 249, 255, 288, 298, 341, 393, 398, 408, 438, 457, 525, 552, 555, 564, 626, 637, 692, 754, 764, 767, 814, 838, 884, 906, 911, 934, 956, 990, 996, 1003, 1013, 1029, 1062, 1068, 1086, 1104, 1109, 1116, 1126, 1134, 1149, 1154, 1178, 1191, 1199, 1212, 1214, 1236, 1262, 1271, 1281, 1293, 1318, 1330, 1334, 1370, 1384, 1402, 1412, 1414, 1433, 1440, 1444, 1460, 1466, 1470, 1492, 1496, 1504, 1512, 1512, 1519, 1521, 1531, 1538, 1591, 1640, 2972, 2995, 3002, 3014, 3015, 3053, 3060, 3062, 3073, 3075, 3076, 3088, 3112, 3119, 3132, 3150, 3152, 3192, 3208, 3226, 3550
Zero-point energy: 886 kJ/mol
Entropy at 298.15 K (vibrations below 60 cm^-1 counted as 60): 574.5 J/(mol K)
Rotational constants (GHz): 0.978, 0.179, 0.177

### CN(CCO[C@H]1CN[C@@H]1N(C)C)c1cccnn1, C12H21N5O

39
CN(CCO[C@H]1CN[C@@H]1N(C)C)c1cccnn1 C12H21N5O
H -0.861 0.711 -3.569
O -1.926 -0.417 -1.050
C -2.029 0.869 -0.445
H -2.134 -3.566 -0.669
H 0.381 -0.197 -2.716
C 2.728 2.524 0.798
N 1.469 2.880 1.015
C -1.729 -1.423 -0.096
H 0.542 -3.319 0.071
C -0.355 -1.458 0.598
C 3.126 1.816 -0.338
N -0.204 -0.940 1.923
H 1.689 -1.789 2.422
H -2.169 1.869 -2.338
H -2.560 -1.464 0.613
H -1.413 0.915 0.454
H -0.567 -2.667 3.113
H 3.430 2.812 1.567
H 4.159 1.533 -0.477
C 1.191 -0.815 2.310
H 1.254 -0.291 3.263
N -0.340 -2.936 0.384
C 0.064 0.808 -3.010
C -0.956 -1.659 2.938
C -1.547 1.898 -1.445
C 0.846 1.908 -0.997
N 0.527 2.571 0.129
H 1.726 -0.227 1.565
H -1.622 2.886 -0.996
C -1.369 -2.792 -0.675
H -2.000 -1.746 2.645
H -3.069 1.072 -0.167
H 0.820 1.240 -3.668
H -0.965 -2.673 -1.684
H 2.419 0.942 -2.159
H -0.912 -1.094 3.868
N -0.175 1.665 -1.869
H 0.363 -0.934 -0.043
C 2.170 1.491 -1.265

Vibrational wavenumbers, cm⁻¹: 20, 37, 40, 56, 74, 82, 123, 149, 161, 181, 198, 222, 228, 250, 266, 272, 306, 343, 394, 400, 411, 423, 469, 491, 529, 560, 567, 591, 636, 649, 756, 765, 814, 815, 869, 892, 910, 923, 948, 956, 996, 1001, 1014, 1027, 1037, 1063, 1073, 1084, 1104, 1112, 1121, 1124, 1131, 1148, 1155, 1175, 1189, 1190, 1199, 1217, 1235, 1246, 1270, 1283, 1284, 1317, 1328, 1338, 1364, 1382, 1398, 1406, 1424, 1440, 1442, 1447, 1460, 1468, 1477, 1488, 1496, 1502, 1508, 1509, 1520, 1525, 1529, 1538, 1590, 1637, 2951, 2997, 3004, 3007, 3008, 3034, 3043, 3068, 3069, 3074, 3088, 3090, 3109, 3120, 3127, 3132, 3154, 3192, 3208, 3225, 3530
Zero-point energy: 885 kJ/mol
Entropy at 298.15 K (vibrations below 60 cm^-1 counted as 60): 572.4 J/(mol K)
Rotational constants (GHz): 0.553, 0.358, 0.277